## Conformers (calculated, isolated molecules, atoms numbered as in the SMILES, hydrogens last, machine-learned potential, ±0.1 kcal/mol)

### CC(=O)CCC(=O)C(=O)CC#N

| conformer | shape | ΔE (kcal/mol) |
| --- | --- | --- |
| 1 | C1-C2-C4-C5 -169°; C2-C4-C5-C6 -56°; C4-C5-C6-O7 -57°; C5-C6-C8-O9 26°; C6-C8-C10-C11 -174° | 0.00 |
| 2 | C1-C2-C4-C5 -162°; C2-C4-C5-C6 -44°; C4-C5-C6-O7 145°; C5-C6-C8-O9 -25°; C6-C8-C10-C11 180° | 0.32 |

### CC(=O)OC[C@H](C#N)C(F)F

| conformer | shape | ΔE (kcal/mol) |
| --- | --- | --- |
| 1 | C1-C2-O4-C5 179°; C2-O4-C5-C6 -176°; O4-C5-C6-C7 64°; C5-C6-C9-F10 -57° | 0.00 |
| 2 | C1-C2-O4-C5 180°; C2-O4-C5-C6 -76°; O4-C5-C6-C7 -54°; C5-C6-C9-F10 -61° | 0.14 |
| 3 | C1-C2-O4-C5 177°; C2-O4-C5-C6 81°; O4-C5-C6-C7 -179°; C5-C6-C9-F10 63° | 0.39 |
| 4 | C1-C2-O4-C5 -179°; C2-O4-C5-C6 176°; O4-C5-C6-C7 -65°; C5-C6-C9-F10 54° | 0.96 |
| 5 | C1-C2-O4-C5 -178°; C2-O4-C5-C6 73°; O4-C5-C6-C7 174°; C5-C6-C9-F10 170° | 1.17 |

### C=C(/C=C/C#N)COC

| conformer | shape | ΔE (kcal/mol) |
| --- | --- | --- |
| 1 | C1-C2-C3-C4 177°; C1-C2-C7-O8 -124°; C2-C7-O8-C9 66° | 0.00 |
| 2 | C1-C2-C3-C4 180°; C1-C2-C7-O8 1°; C2-C7-O8-C9 -180° | 0.47 |
| 3 | C1-C2-C3-C4 178°; C1-C2-C7-O8 -120°; C2-C7-O8-C9 179° | 0.69 |
| 4 | C1-C2-C3-C4 -178°; C1-C2-C7-O8 -9°; C2-C7-O8-C9 -83° | 1.27 |
| 5 | C1-C2-C3-C4 -32°; C1-C2-C7-O8 131°; C2-C7-O8-C9 -68° | 2.76 |

### C=C(/C=C\C#N)COC

| conformer | shape | ΔE (kcal/mol) |
| --- | --- | --- |
| 1 | C1-C2-C3-C4 180°; C1-C2-C7-O8 0°; C2-C7-O8-C9 -179° | 0.00 |
| 2 | C1-C2-C3-C4 -172°; C1-C2-C7-O8 -118°; C2-C7-O8-C9 -174° | 0.09 |
| 3 | C1-C2-C3-C4 177°; C1-C2-C7-O8 7°; C2-C7-O8-C9 86° | 1.29 |
| 4 | C1-C2-C3-C4 -38°; C1-C2-C7-O8 129°; C2-C7-O8-C9 -67° | 1.50 |
| 5 | C1-C2-C3-C4 -171°; C1-C2-C7-O8 -118°; C2-C7-O8-C9 70° | 1.99 |

### C[S@](=O)[C@H]1N[C@@H]1c1ccc(F)cc1

| conformer | shape | ΔE (kcal/mol) |
| --- | --- | --- |
| 1 | C1-S2-C4-N5 84°; N5-C6-C7-C8 168°; hydrogen bond N5-H···O3 2.23 Å | 0.00 |
| 2 | C1-S2-C4-N5 -164°; N5-C6-C7-C8 -13° | 4.06 |
| 3 | C1-S2-C4-N5 -39°; N5-C6-C7-C8 43° | 6.29 |

### C[S@](=O)[C@@H]1N[C@H]1c1ccc(F)cc1

| conformer | shape | ΔE (kcal/mol) |
| --- | --- | --- |
| 1 | C1-S2-C4-N5 144°; N5-C6-C7-C8 12° | 0.00 |
| 2 | C1-S2-C4-N5 -87°; N5-C6-C7-C8 -173° | 3.09 |
| 3 | C1-S2-C4-N5 -78°; N5-C6-C7-C8 -57° | 4.00 |
| 4 | C1-S2-C4-N5 -73°; N5-C6-C7-C8 -110° | 4.34 |